Tautomeric equilibria, calculated (gas phase, 298.15 K, machine-learned potential, ±0.4 kcal/mol)

tautomer A	tautomer B	ΔH (A to B) (kcal/mol)	ΔG (A to B) (kcal/mol)	B at equilibrium (%)
COC(=O)CC(O)CCO	COC(O)=CC(O)CCO	26.2	26.2	<1
COC(=O)CC(O)[Si](C)(C)C	COC(O)=CC(O)[Si](C)(C)C	25.3	25.8	<1
COC(=O)CC(O)c1ccc(C)cc1	COC(O)=CC(O)c1ccc(C)cc1	25.7	26.3	<1
COC(=O)CCO	COC(O)=CCO	27.1	26.5	<1
COC(O)COC(C)=O	C=C(O)OCC(O)OC	27.8	27.6	<1
COC(O)C[N+](=O)[O-]	COC(O)C=[N+]([O-])O	13.4	13.3	<1